## Isomers, computed (isolated molecules, 298.15 K, machine-learned potential, ±0.3 kcal/mol)

### C16H29N3

isomer: relative enthalpy (kcal/mol)
C1CN[C@H]2[C@@H](C1)CCC[C@H]2CC[N@]1[C@H]2CCCN[C@H]21: 0.0
C1CN[C@H]2[C@H](C1)CCC[C@H]2CC[N@@]1[C@H]2CCCN[C@H]21: 2.2

### C17H25N5S

CN(C)[C@H](C[C@H]1CCc2ccncc2C1)[C@H](NN)c1cscn1: 0.0
CN(C)[C@H](C[C@H]1CCc2ccncc2C1)[C@@H](NN)c1cscn1: 0.6
CN(C)[C@H](C[C@@H]1CCc2ccncc2C1)[C@@H](NN)c1cscn1: 1.9
CN(C)[C@H](C[C@@H]1CCc2ccncc2C1)[C@H](NN)c1cscn1: 2.3

### C6H11BClNO6S2

NS(=O)(=O)[C@]1(O/C=C/B(O)O)C[C@H](S)O[C@@H]1Cl: 0.0
NS(=O)(=O)[C@]1(O/C=C/B(O)O)C[C@H](S)O[C@H]1Cl: 0.5
NS(=O)(=O)[C@]1(O/C=C/B(O)O)C[C@@H](S)O[C@@H]1Cl: 0.6
NS(=O)(=O)[C@]1(O/C=C/B(O)O)C[C@@H](S)O[C@H]1Cl: 1.1